Relaxed molecules: calculated positions (bohr); atoms in the order of the SMILES, hydrogens last

atom	x (bohr)	y (bohr)	z (bohr)
C1	6.141	3.272	-3.903
N2	5.119	0.734	-4.166
C3	4.145	0.281	-6.694
C4	3.397	0.078	-2.234
O5	1.170	1.642	-2.340
C6	-0.661	1.117	-0.647
C7	-0.620	-0.645	1.175
C8	-2.731	-1.081	2.921
C9	-2.252	-2.208	5.261
C10	-4.174	-2.640	6.998
C11	-6.605	-1.929	6.367
F12	-8.484	-2.340	8.027
C13	-7.173	-0.831	4.063
C14	-5.230	-0.429	2.345
H15	4.733	4.743	-4.265
H16	6.876	3.519	-1.996
H17	7.694	3.507	-5.230
H18	2.631	1.595	-7.213
H19	3.416	-1.639	-6.813
H20	5.680	0.478	-8.049
H21	2.807	-1.888	-2.459
H22	4.284	0.340	-0.388
H23	-2.266	2.355	-0.910
H24	1.043	-1.795	1.469
H25	-0.340	-2.747	5.738
H26	-3.809	-3.510	8.807
H27	-9.104	-0.341	3.624
H28	-5.679	0.362	0.517

Bonds of each atom but hydrogen, with their lengths:
C1: N2 2.749, H15 2.068, H16 2.059, H17 2.056
N2: C1 2.749, C3 2.747, C4 2.670
C3: N2 2.747, H18 2.071, H19 2.057, H20 2.057
C4: N2 2.670, O5 2.723, H21 2.065, H22 2.065
O5: C4 2.723, C6 2.548
C6: O5 2.548, C7 2.535, H23 2.044
C7: C6 2.535, C8 2.774, H24 2.043
C8: C7 2.774, C9 2.641, C14 2.646
C9: C8 2.641, C10 2.626, H25 2.043
C10: C9 2.626, C11 2.610, H26 2.040
C11: C10 2.610, F12 2.541, C13 2.615
F12: C11 2.541
C13: C11 2.615, C14 2.625, H27 2.040
C14: C8 2.646, C13 2.625, H28 2.042

Double bond: C6=C7
Aromatic bonds: C8:C9, C8:C14, C9:C10, C10:C11, C11:C13, C13:C14

SMILES: CN(C)CO/C=C/c1ccc(F)cc1


atom	x (bohr)	y (bohr)	z (bohr)
O1	1.818	2.221	1.791
C2	0.454	0.554	0.441
C3	0.186	-0.018	-2.068
N4	-1.528	-1.939	-2.256
N5	-2.314	-2.566	-0.023
N6	-1.107	-1.047	1.644
H7	2.841	3.196	0.657
H8	1.082	0.798	-3.695
H9	-1.439	-1.196	3.505

Bonds of each atom but hydrogen, with their lengths:
O1: C2 2.542, H7 1.812
C2: O1 2.542, C3 2.587, N6 2.539
C3: C2 2.587, N4 2.581, H8 2.029
N4: C3 2.581, N5 2.449
N5: N4 2.449, N6 2.558
N6: C2 2.539, N5 2.558, H9 1.896

Aromatic bonds: C2:C3, C2:N6, C3:N4, N4:N5, N5:N6

SMILES: Oc1cnn[nH]1


atom	x (bohr)	y (bohr)	z (bohr)
C1	-7.142	-1.095	-0.230
O2	-4.650	-0.156	-0.047
C3	-2.884	-2.123	0.096
C4	-0.217	-1.109	0.266
O5	1.517	-2.637	0.181
C6	0.154	1.627	0.556
C7	2.258	2.857	-0.152
C8	4.568	1.754	-1.365
C9	6.555	1.113	0.630
O10	8.369	2.410	1.027
O11	6.105	-1.002	1.933
H12	-7.366	-2.270	-1.912
H13	-7.634	-2.213	1.438
H14	-8.390	0.526	-0.357
H15	-3.207	-3.313	1.762
H16	-2.971	-3.351	-1.568
H17	-1.432	2.680	1.290
H18	2.307	4.879	0.157
H19	5.417	3.139	-2.619
H20	4.102	0.051	-2.420
H21	4.534	-1.766	1.338

Bonds of each atom but hydrogen, with their lengths:
C1: O2 2.669, H12 2.064, H13 2.067, H14 2.050
O2: C1 2.669, C3 2.647
C3: O2 2.647, C4 2.858, H15 2.073, H16 2.070
C4: C3 2.858, O5 2.313, C6 2.776
O5: C4 2.313
C6: C4 2.776, C7 2.538, H17 2.040
C7: C6 2.538, C8 2.833, H18 2.046
C8: C7 2.833, C9 2.888, H19 2.052, H20 2.057
C9: C8 2.888, O10 2.265, O11 2.525
O10: C9 2.265
O11: C9 2.525, H21 1.845

Double bonds: C4=O5, C6=C7, C9=O10

SMILES: COCC(=O)/C=C\CC(=O)O